Conformers (computed, gas phase, atoms numbered as in the SMILES, hydrogens last, ±0.4 kJ/mol)

O=C(O/C=N/O)[C@H]1O[C@H]2CCC[C@H](C(F)F)CC[C@@H]2O1

| conformer | shape | ΔE (kJ/mol) |
| --- | --- | --- |
| 1 | O1-C2-O3-C4 -1°; C2-O3-C4-N5 -175°; C4-N5-O6-H22 -179°; O1-C2-C7-O8 -40°; C12-C13-C14-F15 173° | 0.00 |
| 2 | O1-C2-O3-C4 3°; C2-O3-C4-N5 -178°; C4-N5-O6-H22 -180°; O1-C2-C7-O8 -84°; C12-C13-C14-F15 173° | 0.39 |
| 3 | O1-C2-O3-C4 2°; C2-O3-C4-N5 179°; C4-N5-O6-H22 179°; O1-C2-C7-O8 -81°; C12-C13-C14-F15 -61° | 0.68 |
| 4 | O1-C2-O3-C4 0°; C2-O3-C4-N5 178°; C4-N5-O6-H22 -180°; O1-C2-C7-O8 119°; C12-C13-C14-F15 -60° | 1.60 |
| 5 | O1-C2-O3-C4 -1°; C2-O3-C4-N5 -177°; C4-N5-O6-H22 -179°; O1-C2-C7-O8 -41°; C12-C13-C14-F15 59° | 3.75 |

O=C(O/C=N/O)[C@H]1O[C@@H]2CCC[C@H](C(F)F)CC[C@H]2O1

| conformer | shape | ΔE (kJ/mol) |
| --- | --- | --- |
| 1 | O1-C2-O3-C4 1°; C2-O3-C4-N5 180°; C4-N5-O6-H22 179°; O1-C2-C7-O8 117°; C12-C13-C14-F15 55° | 0.00 |
| 2 | O1-C2-O3-C4 1°; C2-O3-C4-N5 176°; C4-N5-O6-H22 -180°; O1-C2-C7-O8 -77°; C12-C13-C14-F15 172° | 0.64 |
| 3 | O1-C2-O3-C4 2°; C2-O3-C4-N5 180°; C4-N5-O6-H22 180°; O1-C2-C7-O8 -78°; C12-C13-C14-F15 -58° | 3.41 |
| 4 | O1-C2-O3-C4 -2°; C2-O3-C4-N5 178°; C4-N5-O6-H22 -180°; O1-C2-C7-O8 -39°; C12-C13-C14-F15 58° | 4.14 |
| 5 | O1-C2-O3-C4 -2°; C2-O3-C4-N5 -178°; C4-N5-O6-H22 -179°; O1-C2-C7-O8 -27°; C12-C13-C14-F15 54° | 13.68 |

O=C(O/C=N/O)[C@H]1O[C@@H]2CCC[C@H](C(F)F)CC[C@@H]2O1

| conformer | shape | ΔE (kJ/mol) |
| --- | --- | --- |
| 1 | O1-C2-O3-C4 -1°; C2-O3-C4-N5 -179°; C4-N5-O6-H22 -180°; O1-C2-C7-O8 -36°; C12-C13-C14-F15 55° | 0.00 |
| 2 | O1-C2-O3-C4 3°; C2-O3-C4-N5 -178°; C4-N5-O6-H22 179°; O1-C2-C7-O8 -90°; C12-C13-C14-F15 54° | 2.72 |
| 3 | O1-C2-O3-C4 0°; C2-O3-C4-N5 179°; C4-N5-O6-H22 -180°; O1-C2-C7-O8 119°; C12-C13-C14-F15 55° | 3.99 |
| 4 | O1-C2-O3-C4 4°; C2-O3-C4-N5 -178°; C4-N5-O6-H22 180°; O1-C2-C7-O8 -94°; C12-C13-C14-F15 171° | 5.01 |

O=C(O/C=N/O)[C@H]1O[C@@H]2CCC[C@@H](C(F)F)CC[C@H]2O1

| conformer | shape | ΔE (kJ/mol) |
| --- | --- | --- |
| 1 | O1-C2-O3-C4 2°; C2-O3-C4-N5 -176°; C4-N5-O6-H22 -180°; O1-C2-C7-O8 -76°; C12-C13-C14-F15 -59° | 0.00 |
| 2 | O1-C2-O3-C4 2°; C2-O3-C4-N5 -180°; C4-N5-O6-H22 -179°; O1-C2-C7-O8 -78°; C12-C13-C14-F15 -173° | 8.15 |
| 3 | O1-C2-O3-C4 1°; C2-O3-C4-N5 -179°; C4-N5-O6-H22 -180°; O1-C2-C7-O8 -76°; C12-C13-C14-F15 -59° | 9.84 |
| 4 | O1-C2-O3-C4 0°; C2-O3-C4-N5 178°; C4-N5-O6-H22 180°; O1-C2-C7-O8 -70°; C12-C13-C14-F15 -175° | 9.85 |
| 5 | O1-C2-O3-C4 -4°; C2-O3-C4-N5 179°; C4-N5-O6-H22 -179°; O1-C2-C7-O8 -27°; C12-C13-C14-F15 68° | 10.55 |